## Enthalpies of homolysis, calculated (isolated molecules, 298.15 K, some bonds left out, ±0.5 kcal/mol)

### N#CC(O)C(=O)CCF

bond: radicals formed, enthalpy of homolysis (kcal/mol)
C-C: N#C[CH]O + O=[C]CCF, 71.3
C-H: N#C[C](O)C(=O)CCF + [H], 76.2
C-O: N#C[CH]C(=O)CCF + [OH], 82.4
C-C: [CH2]C(=O)C(O)C#N + [CH2]F, 85.3
C-C: N#CC(O)[C]=O + [CH2]CF, 89.5
C-H: N#CC(O)C(=O)[CH]CF + [H], 93.7
C-C: [C]#N + O=C([CH]O)CCF, 95.4
C-H: N#CC(O)C(=O)C[CH]F + [H], 100.0
O-H: N#CC([O])C(=O)CCF + [H], 109.5
C-F: [CH2]CC(=O)C(O)C#N + [F], 112.0

### N#CC(O)C(=O)CO

C-C: N#C[CH]O + O=[C]CO, 70.9
C-H: N#C[C](O)C(=O)CO + [H], 75.7
C-H: N#CC(O)C(=O)[CH]O + [H], 79.6
C-O: N#C[CH]C(=O)CO + [OH], 80.6
C-C: N#CC(O)[C]=O + [CH2]O, 85.5
C-O: [CH2]C(=O)C(O)C#N + [OH], 87.2
C-C: [C]#N + O=C([CH]O)CO, 94.7
O-H: N#CC(O)C(=O)C[O] + [H], 107.7
O-H: N#CC([O])C(=O)CO + [H], 109.8

### N#CCC(=O)C(O)c1ccc([N+](=O)[O-])cc1

C-C: N#CC[C]=O + O=[N+]([O-])c1ccc([CH]O)cc1, 69.1
C-H: N#CCC(=O)[C](O)c1ccc([N+](=O)[O-])cc1 + [H], 76.0
C-C: [CH2]C#N + O=[C]C(O)c1ccc([N+](=O)[O-])cc1, 77.3
C-O: N#CCC(=O)[CH]c1ccc([N+](=O)[O-])cc1 + [OH], 79.5
C-C: N#CCC(=O)[CH]O + O=[N+]([O-])c1cc[c]cc1, 83.0
C-H: N#C[CH]C(=O)C(O)c1ccc([N+](=O)[O-])cc1 + [H], 90.1
O-H: N#CCC(=O)C([O])c1ccc([N+](=O)[O-])cc1 + [H], 109.0
C-C: [C]#N + [CH2]C(=O)C(O)c1ccc([N+](=O)[O-])cc1, 111.3
C-H: N#CCC(=O)C(O)c1[c]cc([N+](=O)[O-])cc1 + [H], 114.1
C-H: N#CCC(=O)C(O)c1c[c]c([N+](=O)[O-])cc1 + [H], 115.9